Conformers, computed (isolated molecules, atoms numbered as in the SMILES, hydrogens last, from a machine-learned potential, ±0.4 kJ/mol)

CSC1=CCC[C@H]1N:

| conformer | shape | relative energy (kJ/mol) |
| --- | --- | --- |
| 1 | C1-S2-C3-C4 -3°; C6-C7-N8-H18 176° | 0.0 |
| 2 | C1-S2-C3-C4 127°; C6-C7-N8-H18 178° | 6.2 |
| 3 | C1-S2-C3-C4 140°; C6-C7-N8-H18 -82° | 7.1 |
| 4 | C1-S2-C3-C4 -127°; C6-C7-N8-H18 49° | 11.4 |

COC[Si](C)(C)[C@](O)(Cl)[Si](C)(C)c1c[nH]c2ccnnc12:

| conformer | shape | relative energy (kJ/mol) |
| --- | --- | --- |
| 1 | C1-O2-C3-Si4 -179°; O2-C3-Si4-C5 -65°; C3-Si4-C7-O8 -74°; Si4-C7-O8-H33 177°; Si4-C7-Si10-C11 -78°; hydrogen bond O8-H···N20 1.86 Å | 0.0 |
| 2 | C1-O2-C3-Si4 -179°; O2-C3-Si4-C5 -67°; C3-Si4-C7-O8 -70°; Si4-C7-O8-H33 176°; Si4-C7-Si10-C11 47°; hydrogen bond O8-H···N20 1.85 Å | 0.0 |
| 3 | C1-O2-C3-Si4 -99°; O2-C3-Si4-C5 46°; C3-Si4-C7-O8 -73°; Si4-C7-O8-H33 177°; Si4-C7-Si10-C11 -78°; hydrogen bond O8-H···N20 1.85 Å | 1.2 |
| 4 | C1-O2-C3-Si4 172°; O2-C3-Si4-C5 19°; C3-Si4-C7-O8 43°; Si4-C7-O8-H33 176°; Si4-C7-Si10-C11 -77°; hydrogen bond O8-H···N20 1.85 Å | 6.0 |
| 5 | C1-O2-C3-Si4 -101°; O2-C3-Si4-C5 -71°; C3-Si4-C7-O8 44°; Si4-C7-O8-H33 176°; Si4-C7-Si10-C11 -75°; hydrogen bond O8-H···N20 1.84 Å | 6.9 |

C=Cc1cc(/C=C(\N=N\c2cscn2)OC)ccc1[N+](=O)[O-]:

| conformer | shape | relative energy (kJ/mol) |
| --- | --- | --- |
| 1 | C1-C2-C3-C4 27°; C4-C5-C6-C7 -24°; C6-C7-N8-N9 -180°; N8-N9-C10-C11 -176°; C6-C7-O15-C16 -2° | 0.0 |
| 2 | C1-C2-C3-C4 -35°; C4-C5-C6-C7 176°; C6-C7-N8-N9 180°; N8-N9-C10-C11 -179°; C6-C7-O15-C16 0° | 1.7 |
| 3 | C1-C2-C3-C4 -25°; C4-C5-C6-C7 13°; C6-C7-N8-N9 177°; N8-N9-C10-C11 179°; C6-C7-O15-C16 109° | 5.5 |
| 4 | C1-C2-C3-C4 139°; C4-C5-C6-C7 -178°; C6-C7-N8-N9 180°; N8-N9-C10-C11 180°; C6-C7-O15-C16 0° | 12.2 |